## Calculated dissociation curves (gas phase, molecules kept rigid in the shapes that they have in contact, zero with the same shapes far apart, ±0.4 kJ/mol)

### O=[N+]([O-])/C=C/Br and acetic acid, CC(=O)O, O···H

| distance (Å) | interaction energy (kJ/mol) |
| --- | --- |
| 1.49 | -9.1 |
| 1.69 | -32.8 |
| 1.89 | -37.7 |
| 2.09 | -35.2 |
| 2.29 | -30.1 |
| 2.59 | -22.4 |
| 2.89 | -16.2 |
| 3.39 | -9.6 |
| 3.89 | -6.0 |
| 4.89 | -2.7 |
| 5.89 | -1.4 |
| 7.89 | -0.6 |

### O=C/C=C/C[SiH3] and acetaldehyde, CC=O, O···C

| distance (Å) | interaction energy (kJ/mol) |
| --- | --- |
| 2.39 | -10.7 |
| 2.59 | -20.3 |
| 2.79 | -22.4 |
| 2.99 | -21.2 |
| 3.19 | -18.7 |
| 3.49 | -14.8 |
| 3.79 | -11.4 |
| 4.29 | -7.5 |
| 4.79 | -5.2 |
| 5.79 | -2.7 |
| 6.79 | -1.6 |
| 8.79 | -0.8 |

### chlorobenzene, Clc1ccccc1 and carbon disulfide, S=C=S, Cl···S

| distance (Å) | interaction energy (kJ/mol) |
| --- | --- |
| 3.31 | -6.2 |
| 3.51 | -12.0 |
| 3.71 | -13.3 |
| 3.91 | -12.5 |
| 4.11 | -11.0 |
| 4.41 | -8.4 |
| 4.71 | -6.2 |
| 5.21 | -3.6 |
| 5.71 | -2.0 |
| 6.71 | -0.8 |
| 7.71 | -0.4 |
| 9.71 | -0.1 |

### ethane, CC and hydrogen cyanide, C#N, C···C

| distance (Å) | interaction energy (kJ/mol) |
| --- | --- |
| 3.20 | -0.9 |
| 3.40 | -4.4 |
| 3.60 | -5.1 |
| 3.80 | -4.8 |
| 4.00 | -4.0 |
| 4.30 | -2.9 |
| 4.60 | -2.0 |
| 5.10 | -1.1 |
| 5.60 | -0.6 |
| 6.60 | -0.2 |
| 7.60 | -0.1 |
| 9.60 | 0.0 |

### N=CC[SiH3] and methane, C, Si···C

| distance (Å) | interaction energy (kJ/mol) |
| --- | --- |
| 3.78 | -3.7 |
| 3.98 | -6.0 |
| 4.18 | -6.6 |
| 4.38 | -6.2 |
| 4.58 | -5.5 |
| 4.88 | -4.3 |
| 5.18 | -3.1 |
| 5.68 | -1.8 |
| 6.18 | -1.0 |
| 7.18 | -0.4 |
| 8.18 | -0.1 |
| 10.18 | 0.0 |

### C/C=C/C(N)=O and tetrahydrofuran, C1CCOC1, H···O

| distance (Å) | interaction energy (kJ/mol) |
| --- | --- |
| 1.56 | -13.4 |
| 1.76 | -29.5 |
| 1.96 | -33.0 |
| 2.16 | -31.0 |
| 2.36 | -27.2 |
| 2.66 | -21.1 |
| 2.96 | -16.0 |
| 3.46 | -10.1 |
| 3.96 | -6.6 |
| 4.96 | -3.3 |
| 5.96 | -1.8 |
| 7.96 | -0.8 |